Calculated effects of one substituent (isolated molecules, 298.15 K, machine-learned potential, ±0.5 kcal/mol):

Addition of bromine to the C=C bond with BrBr:

{"substituent": "hydroxymethyl", "molecule": "OCC1=CC(c2ccccc2)C1", "product": "OCC1(Br)CC(c2ccccc2)C1Br", "reaction_enthalpy_kcal_per_mol": -36.7}
{"substituent": "H", "molecule": "C1=CC(c2ccccc2)C1", "product": "BrC1CC(c2ccccc2)C1Br", "reaction_enthalpy_kcal_per_mol": -35.5}
{"substituent": "dihydroxyboryl", "molecule": "OB(O)C1=CC(c2ccccc2)C1", "product": "OB(O)C1(Br)CC(c2ccccc2)C1Br", "reaction_enthalpy_kcal_per_mol": -34.7}
{"substituent": "dimethylamino", "molecule": "CN(C)C1=CC(c2ccccc2)C1", "product": "CN(C)C1(Br)CC(c2ccccc2)C1Br", "reaction_enthalpy_kcal_per_mol": -33.5}
{"substituent": "acetyl", "molecule": "CC(=O)C1=CC(c2ccccc2)C1", "product": "CC(=O)C1(Br)CC(c2ccccc2)C1Br", "reaction_enthalpy_kcal_per_mol": -31.7}
{"substituent": "phenoxy", "molecule": "C1=C(Oc2ccccc2)CC1c1ccccc1", "product": "BrC1C(c2ccccc2)CC1(Br)Oc1ccccc1", "reaction_enthalpy_kcal_per_mol": -31.0}
{"substituent": "methoxycarbonyl", "molecule": "COC(=O)C1=CC(c2ccccc2)C1", "product": "COC(=O)C1(Br)CC(c2ccccc2)C1Br", "reaction_enthalpy_kcal_per_mol": -30.3}
{"substituent": "4-methylphenyl", "molecule": "Cc1ccc(C2=CC(c3ccccc3)C2)cc1", "product": "Cc1ccc(C2(Br)CC(c3ccccc3)C2Br)cc1", "reaction_enthalpy_kcal_per_mol": -29.4}
{"substituent": "propynyl", "molecule": "CC#CC1=CC(c2ccccc2)C1", "product": "CC#CC1(Br)CC(c2ccccc2)C1Br", "reaction_enthalpy_kcal_per_mol": -28.7}

Bond dissociation enthalpy:

{"substituent": "H", "molecule": "O=CCC(=O)CO", "product": "[CH]=O + [CH2]C(=O)CO", "bond_dissociation_enthalpy_kcal_per_mol": 75.6}
{"substituent": "tert-butyl", "molecule": "CC(C)(C)C(=O)CC(=O)CO", "product": "CC(C)(C)[C]=O + [CH2]C(=O)CO", "bond_dissociation_enthalpy_kcal_per_mol": 75.9}
{"substituent": "isopropyl", "molecule": "CC(C)C(=O)CC(=O)CO", "product": "CC(C)[C]=O + [CH2]C(=O)CO", "bond_dissociation_enthalpy_kcal_per_mol": 77.0}
{"substituent": "methoxycarbonyl", "molecule": "COC(=O)C(=O)CC(=O)CO", "product": "COC(=O)[C]=O + [CH2]C(=O)CO", "bond_dissociation_enthalpy_kcal_per_mol": 78.1}
{"substituent": "fluoromethyl", "molecule": "O=C(CO)CC(=O)CF", "product": "[CH2]C(=O)CO + O=[C]CF", "bond_dissociation_enthalpy_kcal_per_mol": 78.3}
{"substituent": "oxiranyl", "molecule": "O=C(CO)CC(=O)C1CO1", "product": "[CH2]C(=O)CO + O=[C]C1CO1", "bond_dissociation_enthalpy_kcal_per_mol": 79.4}
{"substituent": "acetoxy", "molecule": "CC(=O)OC(=O)CC(=O)CO", "product": "CC(=O)O[C]=O + [CH2]C(=O)CO", "bond_dissociation_enthalpy_kcal_per_mol": 82.7}
{"substituent": "hydroxy", "molecule": "O=C(O)CC(=O)CO", "product": "O=[C]O + [CH2]C(=O)CO", "bond_dissociation_enthalpy_kcal_per_mol": 84.3}

{"substituent": "methoxymethyl", "molecule": "COCCC(=O)CC(O)Cl", "product": "COCCC(=O)CC([O])Cl + [H]", "bond_dissociation_enthalpy_kcal_per_mol": 107.7}
{"substituent": "2-hydroxyethyl", "molecule": "O=C(CCCO)CC(O)Cl", "product": "[O]C(Cl)CC(=O)CCCO + [H]", "bond_dissociation_enthalpy_kcal_per_mol": 107.9}
{"substituent": "4-methoxyphenyl", "molecule": "COc1ccc(CC(=O)CC(O)Cl)cc1", "product": "COc1ccc(CC(=O)CC([O])Cl)cc1 + [H]", "bond_dissociation_enthalpy_kcal_per_mol": 108.0}
{"substituent": "H", "molecule": "CC(=O)CC(O)Cl", "product": "CC(=O)CC([O])Cl + [H]", "bond_dissociation_enthalpy_kcal_per_mol": 108.0}
{"substituent": "4-nitrophenyl", "molecule": "O=C(Cc1ccc([N+](=O)[O-])cc1)CC(O)Cl", "product": "[O]C(Cl)CC(=O)Cc1ccc([N+](=O)[O-])cc1 + [H]", "bond_dissociation_enthalpy_kcal_per_mol": 108.0}
{"substituent": "cyano", "molecule": "N#CCC(=O)CC(O)Cl", "product": "N#CCC(=O)CC([O])Cl + [H]", "bond_dissociation_enthalpy_kcal_per_mol": 108.4}